Bond dissociation enthalpy by substituent (calculated, isolated molecules, 298.15 K, ±2 kJ/mol)

substituent: molecule | product | bond dissociation enthalpy (kJ/mol)
- methoxycarbonyl: COC(=O)CNC(=O)COP(=O)(OC)OC | COC(=O)[CH]NC(=O)COP(=O)(OC)OC + [H] | 355.5
- nitro: COP(=O)(OC)OCC(=O)NC[N+](=O)[O-] | COP(=O)(OC)OCC(=O)N[CH][N+](=O)[O-] + [H] | 372.8
- chloro: COP(=O)(OC)OCC(=O)NCCl | COP(=O)(OC)OCC(=O)N[CH]Cl + [H] | 388.5
- H: CNC(=O)COP(=O)(OC)OC | [CH2]NC(=O)COP(=O)(OC)OC + [H] | 392.0
- methyl: CCNC(=O)COP(=O)(OC)OC | C[CH]NC(=O)COP(=O)(OC)OC + [H] | 393.8
- amino: COP(=O)(OC)OCC(=O)NCN | COP(=O)(OC)OCC(=O)N[CH]N + [H] | 395.7
- trifluoromethyl: COP(=O)(OC)OCC(=O)NCC(F)(F)F | COP(=O)(OC)OCC(=O)N[CH]C(F)(F)F + [H] | 402.4
- bromo: COP(=O)(OC)OCC(=O)NCBr | COP(=O)(OC)OCC(=O)N[CH]Br + [H] | 402.8

- trimethylsilyl: C=Cc1cccc([Si](C)(C)C)c1 | C=Cc1c[c]cc([Si](C)(C)C)c1 + [H] | 468.9
- 4-methylphenyl: C=Cc1cccc(-c2ccc(C)cc2)c1 | C=Cc1c[c]cc(-c2ccc(C)cc2)c1 + [H] | 470.8
- H: C=Cc1ccccc1 | C=Cc1c[c]ccc1 + [H] | 470.9
- 4-(trifluoromethyl)phenyl: C=Cc1cccc(-c2ccc(C(F)(F)F)cc2)c1 | C=Cc1c[c]cc(-c2ccc(C(F)(F)F)cc2)c1 + [H] | 471.8
- bromo: C=Cc1cccc(Br)c1 | C=Cc1c[c]cc(Br)c1 + [H] | 471.8
- 4-nitrophenyl: C=Cc1cccc(-c2ccc([N+](=O)[O-])cc2)c1 | C=Cc1c[c]cc(-c2ccc([N+](=O)[O-])cc2)c1 + [H] | 472.2
- methylsulfinyl: C=Cc1cccc(S(C)=O)c1 | C=Cc1c[c]cc(S(C)=O)c1 + [H] | 472.2
- trifluoromethyl: C=Cc1cccc(C(F)(F)F)c1 | C=Cc1c[c]cc(C(F)(F)F)c1 + [H] | 473.9

- carboxy: O=C(O)C(O)CS | O=C(O)[CH]O + [CH2]S | 289.7
- trimethylsilyl: C[Si](C)(C)C(O)CS | C[Si](C)(C)[CH]O + [CH2]S | 322.4
- chloromethyl: OC(CS)CCl | O[CH]CCl + [CH2]S | 336.2
- methoxymethyl: COCC(O)CS | COC[CH]O + [CH2]S | 338.9
- 2-oxopropyl: CC(=O)CC(O)CS | CC(=O)C[CH]O + [CH2]S | 339.7
- H: OCCS | [CH2]O + [CH2]S | 343.3
- propargyl: C#CCC(O)CS | C#CC[CH]O + [CH2]S | 345.5
- chloro: OC(Cl)CS | O[CH]Cl + [CH2]S | 350.6